# Calculated isomers (gas phase, 298.15 K)

## C12H15NS (±1 kJ/mol)

isomer                               enthalpy above the lowest of these (kJ/mol)
N#CC#C[C@@H]1CCCS[C@H]2CCC[C@H]12    15.2
N#CC#C[C@@H]1CCCS[C@@H]2CCC[C@@H]12  9.1
N#CC#C[C@@H]1CCCS[C@@H]2CCC[C@H]12   8.2
N#CC#C[C@@H]1CCCS[C@H]2CCC[C@@H]12   0.0

## C3H7ClOSi (±1.2 kJ/mol)

isomer                enthalpy above the lowest of these (kJ/mol)
[SiH3]CO/C=C/Cl       170.2
O/C(=C\[SiH3])CCl     84.9
O=CC[C@@H]([SiH3])Cl  78.5
O=C[C@@H](Cl)C[SiH3]  73.3
O=C(C[SiH3])CCl       49.7
C=C[SiH2]OCCl         0.0

## C5H6F3NO2 (±2 kJ/mol)

isomer                          enthalpy above the lowest of these (kJ/mol)
N#CCCOCOC(F)(F)F                129.9
O=C1N[C@@H](CO)[C@@H]1C(F)(F)F  100.4
C=CN[C@@H](C(=O)O)C(F)(F)F      86.5
C[C@@H]1C(=O)N[C@H]1OC(F)(F)F   75.6
C=C[C@@H](NC(F)(F)F)C(=O)O      65.8
O=C1CC[C@@H](OC(F)(F)F)N1       0.0